**Geometry (calculated, gas phase, Å, at the energy minimum)**

53
C17H30N4O2
N 2.68 -2.04 -0.69
H 2.48 -0.02 -1.27
C 3.73 -2.00 0.18
H -4.59 1.11 1.91
N 0.05 1.01 1.95
H 0.83 -0.61 0.76
H -0.33 1.82 -2.88
H 2.02 0.54 -3.92
H 0.19 1.69 1.21
C 0.98 -1.34 -2.15
C 1.08 0.06 -4.18
C -3.25 1.34 3.63
H -0.56 -2.47 -1.06
H -0.16 0.98 4.01
H 4.82 -0.79 -1.07
H -0.72 3.63 2.63
H 1.30 -0.84 -4.75
H 3.11 -1.08 -2.54
C 2.41 -1.02 -1.70
O -2.17 -0.96 -0.07
H -2.64 0.68 4.24
H 5.54 -1.20 0.41
H -4.03 1.77 4.26
C -1.16 -0.59 0.52
H 0.53 0.74 -4.84
C -1.05 2.81 3.27
H -2.54 1.64 0.63
H 1.00 2.15 3.42
H -0.99 -1.71 -3.97
C 0.37 -1.94 -0.86
C 1.50 -2.84 -0.40
H 1.51 -3.78 -0.96
H -1.63 -0.06 -4.00
H -3.03 3.16 2.50
C -2.40 2.31 2.79
H -1.36 -0.33 2.59
H -0.75 0.95 -1.41
C -3.68 0.66 2.31
C 0.02 1.06 -2.18
H -1.14 3.22 4.28
C -1.12 -0.80 -3.38
H 1.47 -3.07 0.67
C -1.22 0.33 1.73
H 1.05 -2.20 -2.83
N 4.69 -1.04 -0.11
H 0.93 1.43 -1.71
C 0.02 1.72 3.23
C -2.43 1.26 1.64
N 0.09 -0.96 0.17
H -1.75 -1.02 -2.52
H -3.78 -0.42 2.28
C 0.24 -0.25 -2.94
O 3.81 -2.73 1.16

Structure: CC(C)(C)[C@H]1CN(C(N)=O)C[C@H]1NC(=O)[C@H]1NCC[C@@H]2CC[C@@H]21

28
C8H11F4N3OS
H -0.75 -1.28 -0.19
C 0.38 1.29 -0.30
H -0.23 -0.38 2.01
H 2.96 0.84 0.36
H -1.34 2.40 -0.82
H 0.81 -2.13 -0.20
C 2.48 -0.02 -0.11
H -1.54 0.67 -1.06
O 0.41 -1.01 -1.89
H 1.18 0.65 2.26
H 2.95 -0.92 0.26
C -1.85 1.29 0.92
F -1.58 -1.86 -2.42
N -2.63 0.28 1.20
H 2.64 0.04 -1.18
C 0.81 -0.22 1.73
H 1.38 -1.09 2.05
H 0.77 1.46 -1.31
F 0.13 -3.16 -2.40
S -1.76 2.38 2.22
C 0.31 -1.21 -0.47
N -3.14 0.37 2.45
F -0.04 -1.63 -3.91
F 0.85 2.33 0.49
C -0.26 -1.90 -2.64
N -2.79 1.41 3.12
C 0.98 -0.03 0.22
C -1.13 1.42 -0.39

Structure: CC(C)(COC(F)(F)F)[C@H](F)Cc1nnns1

25
C7H11ClN4O2
H -0.93 -0.13 3.55
C -0.43 0.27 2.66
H 0.07 1.19 2.94
H -2.68 -1.20 -0.25
C 0.58 -0.73 2.08
H 0.40 -1.74 2.46
O -3.29 -0.34 -2.37
N 2.86 -0.21 -1.22
N -1.42 0.49 1.60
H -0.06 0.73 -2.21
H 1.60 -0.46 2.34
C -2.02 -0.40 -0.58
Cl 1.07 2.02 0.58
N 0.65 0.45 -1.56
C 1.86 0.07 -2.12
N -2.20 0.19 -1.69
H 2.86 0.30 -0.35
H 0.59 -1.61 0.02
H -3.32 0.17 -3.18
H 3.76 -0.30 -1.66
H -1.73 1.45 1.56
O 2.00 -0.04 -3.32
C 0.39 0.55 -0.20
C -0.93 0.03 0.33
C 0.34 -0.73 0.59

Structure: NC(=O)N[C@]1(Cl)[C@H]2CCN[C@]21/C=N/O

25
C7H11ClN4O2
H -0.99 -2.29 -0.95
N 0.23 -0.55 1.62
H 3.69 0.95 1.04
N 2.77 -0.15 -0.15
O -1.00 -1.15 -3.86
H 1.16 -0.62 1.99
H -1.64 2.15 1.51
H -0.88 -3.13 -2.43
C 0.36 -0.10 0.25
H -1.51 0.10 2.62
C 1.59 -0.53 -0.46
C -0.92 0.12 -0.53
C -0.23 1.29 0.10
H 0.22 2.01 -0.58
C -0.88 -1.15 -2.65
H -1.18 0.82 -2.46
H 0.06 2.51 1.80
N -0.69 -2.29 -1.91
H 1.53 -1.21 -1.30
N -0.83 0.04 -1.93
Cl -2.47 -0.44 0.15
O 2.76 0.73 0.94
C -0.64 1.74 1.48
C -0.52 0.48 2.38
H -0.00 0.69 3.31

Structure: NC(=O)N[C@]1(Cl)[C@H]2CCN[C@]21/C=N\O

26
C13H12O
C -0.89 3.37 -0.21
H 0.31 3.19 1.56
H -0.82 4.45 -0.25
H -1.16 -2.39 2.50
C 1.28 -1.83 0.35
C -1.68 1.30 -1.14
C -0.29 -2.26 1.87
H 2.79 -2.93 1.58
H -2.24 0.76 -1.90
O 0.86 -2.82 2.32
H -2.10 3.23 -1.98
H -2.15 -1.19 0.35
C -1.05 0.58 -0.12
C -0.11 -1.64 0.68
C -0.25 2.67 0.80
H 0.17 0.73 1.63
C -0.33 1.28 0.84
C 2.07 -1.41 -0.80
C 1.80 -2.55 1.39
H 3.08 -1.78 -0.81
C 1.67 -0.63 -1.81
H -1.20 -1.31 -1.11
C -1.60 2.68 -1.19
C -1.18 -0.93 -0.09
H 2.35 -0.39 -2.61
H 0.68 -0.20 -1.86

Structure: C=Cc1cocc1Cc1ccccc1

45
C14H25NO3SSi
H 1.59 -1.25 5.02
C 0.32 0.03 0.08
H -1.12 0.33 2.79
S 1.08 -0.58 2.83
C -1.62 -0.05 -2.69
C 0.57 3.38 -0.64
H 3.49 0.77 -1.58
C 0.25 0.44 -1.36
H -2.17 -0.40 -0.36
H -2.24 0.54 -3.37
H 0.27 2.54 -3.82
H -2.11 -1.42 4.34
H 1.11 4.31 -0.80
N -0.71 -0.02 0.81
H -2.38 -1.63 1.90
H -0.47 3.53 -0.93
H 1.85 3.32 -3.65
O -3.07 -1.94 -2.81
H 0.11 -0.30 5.00
C -1.54 -2.18 3.81
C -1.39 -1.76 2.35
C -0.63 -0.45 2.19
H 1.76 1.61 -4.06
H 3.72 2.50 -1.31
H 1.63 -0.72 -2.64
C 0.64 -1.11 4.50
H 0.36 -3.18 4.02
H 3.12 1.47 -0.01
O -2.76 -1.07 -0.79
H 1.32 -0.21 0.45
H -0.66 -1.62 -3.85
C 1.30 2.40 -3.46
C -0.42 -0.66 -3.40
C -2.55 -1.12 -2.10
H -0.87 -2.53 1.78
C 3.07 1.65 -1.08
C 0.61 -0.76 -2.27
Si 1.33 2.00 -1.64
C -0.20 -2.38 4.51
O -1.10 0.83 -1.71
H -0.37 -2.68 5.55
H 0.60 3.15 0.42
H 0.48 -1.70 -1.73
H -0.07 0.02 -4.17
H -2.12 -3.10 3.85

Structure: C[Si](C)(C)[C@]1(/C=N/[C@H]2CCCCS2)CC[C@@H](C(=O)O)O1